Reaction thermochemistry, computed (isolated molecules, 298.15 K, machine-learned potential, ±0.05 eV):

{"reaction": "CP(CNOC=NO)c1c(F)cc(Cl)c2nccnc12 + chlorine, ClCl ⇌ ON=CONCP(CCl)c1c(F)cc(Cl)c2nccnc12 + hydrogen chloride, Cl", "type": "chlorination of a saturated carbon", "delta_h_ev": -1.060}
{"reaction": "CP(CO)C12NCCC1CNCN2 + chlorine, ClCl ⇌ CP(CO)C12NCCC1CNC(Cl)N2 + hydrogen chloride, Cl", "type": "chlorination of a saturated carbon", "delta_h_ev": -1.328}
{"reaction": "CP(CO)OC(=O)OC(CCO)c1cnc(SB(O)O)o1 + water, O ⇌ CP(CO)OC(=O)O + OCCC(O)c1cnc(SB(O)O)o1", "type": "hydrolysis of the C(=O)-O bond", "delta_h_ev": 0.058}